Conformers of C=CC[C@](O)(OC)c1ccc(C#N)cc1, computed (gas phase, atoms numbered as in the SMILES, hydrogens last, from a machine-learned potential, ±0.4 kJ/mol):

{"conformer": "1", "shape": "C1-C2-C3-C4 -105°; C2-C3-C4-O5 58°; C3-C4-O5-H21 -43°; C3-C4-O6-C7 176°; C3-C4-C8-C9 -103°", "delta_e_kj_per_mol": 0.00}
{"conformer": "2", "shape": "C1-C2-C3-C4 122°; C2-C3-C4-O5 -57°; C3-C4-O5-H21 -43°; C3-C4-O6-C7 177°; C3-C4-C8-C9 72°", "delta_e_kj_per_mol": 8.14}
{"conformer": "3", "shape": "C1-C2-C3-C4 118°; C2-C3-C4-O5 176°; C3-C4-O5-H21 -51°; C3-C4-O6-C7 175°; C3-C4-C8-C9 -94°", "delta_e_kj_per_mol": 8.59}
{"conformer": "4", "shape": "C1-C2-C3-C4 -128°; C2-C3-C4-O5 176°; C3-C4-O5-H21 176°; C3-C4-O6-C7 54°; C3-C4-C8-C9 -73°", "delta_e_kj_per_mol": 9.94}